Conformers of FC(F)(F)OC1C=CC=C1 (calculated, gas phase, atoms numbered as in the SMILES, hydrogens last, ±0.004 eV)

conformer: shape | relative energy (eV)
1: F1-C2-O5-C6 178°; C2-O5-C6-C7 -90° | 0.000
2: F1-C2-O5-C6 51°; C2-O5-C6-C7 51° | 0.050